## Reaction energies (computed, gas phase, 298.15 K, from a machine-learned potential, ±3 kJ/mol)

| reaction | type | ΔH (kJ/mol) | ΔG (kJ/mol) | log10 K |
| --- | --- | --- | --- | --- |
| CSCSSCCc1ccccc1 + C (methane) → CCc1ccccc1 (ethylbenzene) + CSCSSC | exchange of groups with methane | 22 | 5 | -0.9 |
| CC(C)C1CCNC1Br + C (methane) → CC1CCNC1Br + CCC (propane) | exchange of groups with methane | 20 | 10 | -1.8 |